# Deprotonation enthalpies, calculated (isolated molecules, 298.15 K, ±1.9 kJ/mol)

## C=CC(O)C=C

ion formed: atom, deprotonation enthalpy (kJ/mol)
- C=CC([O-])C=C: O, 1542

## C=CC1CCC(S)CC1

- C=CC1CCC([S-])CC1: S, 1469